# Conformers (computed, gas phase, atoms numbered as in the SMILES, hydrogens last, machine-learned potential, ±0.4 kJ/mol)

## CCCC[C@@H](Br)[S@@](C)=O

conformer: shape, ΔE (kJ/mol)
1: C1-C2-C3-C4 -179°; C2-C3-C4-C5 -180°; C3-C4-C5-Br6 74°; C4-C5-S7-C8 -55°, 0.0
2: C1-C2-C3-C4 65°; C2-C3-C4-C5 176°; C3-C4-C5-Br6 74°; C4-C5-S7-C8 -55°, 2.3
3: C1-C2-C3-C4 174°; C2-C3-C4-C5 58°; C3-C4-C5-Br6 61°; C4-C5-S7-C8 -178°, 4.9
4: C1-C2-C3-C4 -179°; C2-C3-C4-C5 177°; C3-C4-C5-Br6 65°; C4-C5-S7-C8 -178°, 5.0
5: C1-C2-C3-C4 -174°; C2-C3-C4-C5 -58°; C3-C4-C5-Br6 179°; C4-C5-S7-C8 -47°, 6.9

## CNCn1cc(C(=O)Cc2ccc(F)c3snnc23)cn1

1: C1-N2-C3-N4 59°; N2-C3-N4-C5 -97°; C5-C6-C7-O8 -175°; C6-C7-C9-C10 84°; C7-C9-C10-C11 70°, 0.0
2: C1-N2-C3-N4 57°; N2-C3-N4-C5 -113°; C5-C6-C7-O8 1°; C6-C7-C9-C10 83°; C7-C9-C10-C11 62°, 6.5
3: C1-N2-C3-N4 58°; N2-C3-N4-C5 82°; C5-C6-C7-O8 -180°; C6-C7-C9-C10 88°; C7-C9-C10-C11 69°, 8.4
4: C1-N2-C3-N4 58°; N2-C3-N4-C5 -109°; C5-C6-C7-O8 0°; C6-C7-C9-C10 -178°; C7-C9-C10-C11 -101°, 11.2
5: C1-N2-C3-N4 57°; N2-C3-N4-C5 -110°; C5-C6-C7-O8 0°; C6-C7-C9-C10 172°; C7-C9-C10-C11 101°, 11.7